**Geometry (computed, isolated molecules, Å, at the energy minimum)**

18
C6H10O2
O 1.220 0.165 -1.399
H -0.684 2.965 -0.172
C 2.055 -1.906 -0.573
H -0.849 -1.887 -0.821
H 2.341 -1.897 0.480
C -1.083 2.539 0.750
C -1.202 0.118 -0.100
H -2.170 2.572 0.681
H -1.308 0.588 -1.077
H -0.738 3.121 1.598
O 0.236 0.788 1.677
H -0.232 -1.590 0.794
H -2.210 -0.109 0.256
C 1.000 -0.856 -0.785
C -0.365 -1.139 -0.189
C -0.597 1.121 0.862
H 1.663 -2.898 -0.794
H 2.923 -1.695 -1.188

Structure: CC(=O)CCC(C)=O

15
C4H9NO
H 0.398 2.178 -0.041
H 2.419 0.172 -0.621
H 1.780 0.555 0.977
C -0.819 -0.241 0.502
H 1.874 2.421 -0.672
O -0.888 0.696 1.270
N 1.098 1.774 -0.650
H 0.179 -0.625 -1.335
H -2.805 -0.897 0.939
H 0.789 -1.533 0.035
H -1.691 -2.200 0.445
C -1.988 -1.164 0.276
C 1.527 0.496 -0.087
H -2.315 -1.088 -0.761
C 0.441 -0.544 -0.277

Structure: CC(=O)CCN

14
C4H5F3O2
H -0.058 -0.801 -1.433
F 0.171 2.174 -1.880
F -1.443 2.625 -0.523
O 1.578 -2.112 0.256
O -0.300 0.833 -0.169
H 1.426 0.105 -1.071
H -1.001 -1.033 1.621
C 0.787 -1.224 0.473
C -0.789 1.645 -1.116
C 0.487 -0.258 -0.660
C 0.077 -1.043 1.780
F -1.632 1.014 -1.940
H 0.358 -1.847 2.451
H 0.337 -0.077 2.211

Structure: CC(=O)COC(F)(F)F

11
C3H6OS
O 0.736 0.775 -1.502
C 0.862 -0.681 0.360
H -1.780 0.950 -1.222
C -1.377 0.200 -0.550
H 1.723 1.251 1.404
C 0.122 0.161 -0.659
H -1.777 -0.780 -0.815
H 1.844 -0.942 -0.023
H 0.307 -1.583 0.612
S 1.014 0.239 1.918
H -1.674 0.409 0.477

Structure: CC(=O)CS

16
C4H8O3S
C 0.428 -0.442 -2.129
C -0.290 -0.556 2.260
O 1.900 0.093 -0.053
H 1.334 -0.617 -2.705
O 1.130 1.977 -1.477
H -1.406 1.108 -0.527
H 0.786 -0.386 2.210
H -0.504 -1.537 2.670
O -1.496 -1.316 0.340
C -0.860 -0.438 0.880
H -0.717 0.219 2.899
H 0.076 -1.360 -1.670
S 0.891 0.702 -0.871
H -0.339 0.010 -2.751
C -0.579 0.855 0.131
H -0.352 1.689 0.795

Structure: CC(=O)CS(C)(=O)=O

12
C3H5NO3
H -1.563 -0.646 1.030
H 1.473 0.567 -0.867
C 0.290 -0.981 0.004
C 0.865 -0.279 -1.188
N -0.756 1.224 0.578
H 1.464 -0.980 -1.759
C -0.579 -0.191 0.988
O 0.466 -2.148 0.250
O 0.069 2.031 0.979
H -0.099 -0.192 1.961
H 0.059 0.119 -1.806
O -1.690 1.476 -0.169

Structure: CC(=O)C[N+](=O)[O-]